Computed tautomers (isolated molecules, 298.15 K, ±1.5 kJ/mol):

tautomer A       tautomer B       ΔH (A to B) (kJ/mol)  ΔG (A to B) (kJ/mol)
CC(=O)ONCCl      C=C(O)ONCCl      114                   116
CC(=O)ONCN(C)C   C=C(O)ONCN(C)C   103                   107
CC(=O)ONCP(C)C   C=C(O)ONCP(C)C   105                   108
CC(=O)ONCS       C=C(O)ONCS       105                   108
CC(=O)ONCS(C)=O  C=C(O)ONCS(C)=O  102                   100
CC(=O)ONC[SiH3]  C=C(O)ONC[SiH3]  106                   109